## Enthalpies of isomers (computed, gas phase, 298.15 K)

### C15H19ClN4OS (±1.3 kJ/mol)

{"isomer": "CC(C)c1nsc(N(C)[C@H]2Cc3nonc3[C@@H]3CC[C@H]32)c1Cl", "delta_h_relative_to_the_lowest_isomer_listed_kj_per_mol": 45}
{"isomer": "CC(C)c1nsc(N(C)[C@H]2Cc3nonc3[C@H]3CC[C@@H]23)c1Cl", "delta_h_relative_to_the_lowest_isomer_listed_kj_per_mol": 0}
{"isomer": "CC(C)c1nsc(N(C)[C@H]2Cc3nonc3[C@H]3CC[C@H]23)c1Cl", "delta_h_relative_to_the_lowest_isomer_listed_kj_per_mol": 38}
{"isomer": "CC(C)c1nsc(N(C)[C@H]2Cc3nonc3[C@@H]3CC[C@@H]32)c1Cl", "delta_h_relative_to_the_lowest_isomer_listed_kj_per_mol": 4}

### C13H12O2 (±1 kJ/mol)

{"isomer": "O=C[C@@H]1C=C[C@@H](Oc2ccccc2)C=C1", "delta_h_relative_to_the_lowest_isomer_listed_kj_per_mol": 0}
{"isomer": "O=C[C@@H]1C=C[C@H](Oc2ccccc2)C=C1", "delta_h_relative_to_the_lowest_isomer_listed_kj_per_mol": 2}

### C18H17N3O2S (±4 kJ/mol)

{"isomer": "CN(c1ccsc1)c1ncccc1OCC(=O)Nc1ccccc1", "delta_h_relative_to_the_lowest_isomer_listed_kj_per_mol": 0}
{"isomer": "C#CN1CCc2cc(C#N)c(C)c(S(=O)(=O)c3cc[nH]c3)c2CC1", "delta_h_relative_to_the_lowest_isomer_listed_kj_per_mol": 250}
{"isomer": "CCOc1cc(SCc2ccccc2)c(C(C)=O)c2nnncc12", "delta_h_relative_to_the_lowest_isomer_listed_kj_per_mol": 150}

### C7H12O2 (±0.8 kJ/mol)

{"isomer": "CC/C=C\\[C@H](C=O)CO", "delta_h_relative_to_the_lowest_isomer_listed_kj_per_mol": 5}
{"isomer": "CC/C=C/[C@H](C=O)CO", "delta_h_relative_to_the_lowest_isomer_listed_kj_per_mol": 0}